Computed isomers (gas phase, 298.15 K, ±1 kJ/mol):

**C14H14N6O2S**

| isomer | relative enthalpy (kJ/mol) |
| --- | --- |
| O=C(c1cnccn1)c1ccnc(/N=N/[C@@H]2CCS[C@@H](O)C2)n1 | 0 |
| O=C(c1cnccn1)c1ccnc(/N=N/[C@@H]2CCS[C@H](O)C2)n1 | 0 |

**C8H11Br**

| isomer | relative enthalpy (kJ/mol) |
| --- | --- |
| CC#C[C@@H]1CC[C@H](Br)C1 | 4 |
| CC#C[C@@H]1CC[C@@H](Br)C1 | 0 |

**C7H9NO3**

| isomer | relative enthalpy (kJ/mol) |
| --- | --- |
| C=C(C)[C@@H](C=O)/C=C\[N+](=O)[O-] | 3 |
| C=C(C)[C@@H](C=O)/C=C/[N+](=O)[O-] | 0 |

**C12H15NO2**

| isomer | relative enthalpy (kJ/mol) |
| --- | --- |
| C/C(=C/C(C)C)c1ccc([N+](=O)[O-])cc1 | 0 |
| C/C(=C\C(C)C)c1ccc([N+](=O)[O-])cc1 | 0 |

**C7H16N2O**

| isomer | relative enthalpy (kJ/mol) |
| --- | --- |
| C/N=C(\COC)CN(C)C | 1 |
| C/N=C(/COC)CN(C)C | 0 |

**C12H17F5N2O**

| isomer | relative enthalpy (kJ/mol) |
| --- | --- |
| CN1C[C@@H](C#CC(F)F)C[C@@H](OC(F)(F)F)CC[C@@H]1N | 10 |
| CN1C[C@@H](C#CC(F)F)C[C@H](OC(F)(F)F)CC[C@@H]1N | 6 |
| CN1C[C@@H](C#CC(F)F)C[C@H](OC(F)(F)F)CC[C@H]1N | 5 |
| CN1C[C@@H](C#CC(F)F)C[C@@H](OC(F)(F)F)CC[C@H]1N | 0 |